A distorted molecule, calculated positions (Å) and forces (eV/Å, ±0.009). Atoms in the order of the SMILES, hydrogens last

**[N-]=[N+]=NC/C=C\CCl**

Energy above the relaxed shape: 1.86 eV

atom x y z Fx Fy Fz
N1 -2.44 1.47 -0.41 -16.54 -4.08 3.06
N2 -1.46 1.69 -0.65 16.44 4.60 -2.25
N3 -0.29 2.18 -0.70 -0.12 -0.81 -0.42
C4 0.70 1.09 -0.56 2.21 -0.17 -1.09
C5 0.71 0.38 0.81 1.31 5.01 -1.85
C6 0.20 -0.76 1.05 -2.14 -6.07 2.06
C7 -0.46 -1.73 0.02 4.59 1.16 0.94
Cl8 0.77 -3.21 -0.28 -1.46 1.25 0.60
H9 1.72 1.66 -0.69 -1.80 -1.18 0.16
H10 0.62 0.36 -1.45 0.21 1.04 1.39
H11 1.11 1.04 1.59 -0.19 -0.57 -0.09
H12 0.21 -1.20 2.12 0.05 0.88 -1.82
H13 -1.36 -2.04 0.43 -1.56 -1.02 -0.04
H14 -0.37 -1.27 -0.94 -0.99 -0.03 -0.65